Calculated geometry of CC(=O)[C@@H]1O[C@H]1Br, C4H5BrO2 (gas phase, Å, at the energy minimum)

Rotational constants (GHz): 5.131, 0.760, 0.706

12
C4H5BrO2
Br -0.07 -3.33 0.82
C 0.32 -0.43 0.84
H -0.63 2.37 -0.97
C -0.02 -1.60 0.02
C -0.12 1.42 -0.88
O 1.23 -1.00 -0.12
H -0.69 -1.54 -0.82
H 0.58 -0.60 1.88
H 0.94 1.53 -1.13
C -0.24 0.92 0.53
O -0.78 1.55 1.42
H -0.53 0.70 -1.59